# Electron affinities of radicals (calculated, isolated molecules, 298.15 K, ±0.5 kcal/mol)

radical                    anion                       electron affinity (kcal/mol)
[CH2]C(=O)c1nc(C#N)c[nH]1  [CH2-]C(=O)c1nc(C#N)c[nH]1  62.6
CC(=O)C1=NC(C#N)=C[N]1     CC(=O)c1nc(C#N)c[n-]1       93.6